## Isomers (computed, gas phase, 298.15 K, ±0.2 kcal/mol)

### C7H10N2

| isomer | ΔH relative to the lowest isomer listed (kcal/mol) |
| --- | --- |
| N#C/C=N/CC1CCC1 | 0.3 |
| N#C/C=N\CC1CCC1 | 0.0 |

### C7H9NO5

| isomer | ΔH relative to the lowest isomer listed (kcal/mol) |
| --- | --- |
| CC(=O)OC/C=C\C(=O)C[N+](=O)[O-] | 1.4 |
| CC(=O)OC/C=C/C(=O)C[N+](=O)[O-] | 0.0 |

### C7H11NO3S

| isomer | ΔH relative to the lowest isomer listed (kcal/mol) |
| --- | --- |
| C[S@@](=O)CC(=O)C[C@@H](O)CC#N | 0.4 |
| C[S@@](=O)CC(=O)C[C@H](O)CC#N | 0.0 |

### C11H17BFN2O3PS2

| isomer | ΔH relative to the lowest isomer listed (kcal/mol) |
| --- | --- |
| Cc1nnc([P@@](C)CC(=O)[C@@H]2SCCC[C@@]2(F)B(O)O)s1 | 7.3 |
| Cc1nnc([P@@](C)CC(=O)[C@@H]2SCCC[C@]2(F)B(O)O)s1 | 5.8 |
| Cc1nnc([P@@](C)CC(=O)[C@H]2SCCC[C@]2(F)B(O)O)s1 | 2.7 |
| Cc1nnc([P@@](C)CC(=O)[C@H]2SCCC[C@@]2(F)B(O)O)s1 | 0.0 |